# Computed conformers (isolated molecules, atoms numbered as in the SMILES, hydrogens last, ±0.1 kcal/mol)

## CC(=O)[C@@H](Cl)CCOC(F)(F)F

conformer: shape | energy above the lowest (kcal/mol)
- 1: C1-C2-C4-Cl5 65°; C2-C4-C6-C7 177°; C4-C6-C7-O8 -59°; C6-C7-O8-C9 -179°; C7-O8-C9-F10 -178° | 0.00
- 2: C1-C2-C4-Cl5 75°; C2-C4-C6-C7 67°; C4-C6-C7-O8 60°; C6-C7-O8-C9 -176°; C7-O8-C9-F10 -59° | 0.08
- 3: C1-C2-C4-Cl5 -30°; C2-C4-C6-C7 176°; C4-C6-C7-O8 -61°; C6-C7-O8-C9 176°; C7-O8-C9-F10 179° | 0.80
- 4: C1-C2-C4-Cl5 70°; C2-C4-C6-C7 67°; C4-C6-C7-O8 56°; C6-C7-O8-C9 102°; C7-O8-C9-F10 -176° | 0.93
- 5: C1-C2-C4-Cl5 60°; C2-C4-C6-C7 176°; C4-C6-C7-O8 -175°; C6-C7-O8-C9 -176°; C7-O8-C9-F10 -59° | 1.71

## CC(=O)[C@@H](Cl)CC[Si](C)(C)C

- 1: C1-C2-C4-Cl5 76°; C2-C4-C6-C7 69°; C4-C6-C7-Si8 -179°; C6-C7-Si8-C9 -59° | 0.00
- 2: C1-C2-C4-Cl5 -62°; C2-C4-C6-C7 60°; C4-C6-C7-Si8 179°; C6-C7-Si8-C9 -56° | 0.08
- 3: C1-C2-C4-Cl5 33°; C2-C4-C6-C7 -65°; C4-C6-C7-Si8 176°; C6-C7-Si8-C9 180° | 0.47
- 4: C1-C2-C4-Cl5 61°; C2-C4-C6-C7 175°; C4-C6-C7-Si8 -177°; C6-C7-Si8-C9 -61° | 0.50

## CC(=O)[C@@H](Cl)CCc1ccc(N)cc1

- 1: C1-C2-C4-Cl5 77°; C2-C4-C6-C7 62°; C4-C6-C7-C8 49°; C6-C7-C8-C9 -107°; C10-C11-N12-H25 -156° | 0.00
- 2: C1-C2-C4-Cl5 65°; C2-C4-C6-C7 175°; C4-C6-C7-C8 -57°; C6-C7-C8-C9 106°; C10-C11-N12-H25 156° | 0.02
- 3: C1-C2-C4-Cl5 -32°; C2-C4-C6-C7 174°; C4-C6-C7-C8 -59°; C6-C7-C8-C9 102°; C10-C11-N12-H25 -156° | 0.07
- 4: C1-C2-C4-Cl5 70°; C2-C4-C6-C7 176°; C4-C6-C7-C8 -58°; C6-C7-C8-C9 -75°; C10-C11-N12-H25 156° | 0.11
- 5: C1-C2-C4-Cl5 -41°; C2-C4-C6-C7 67°; C4-C6-C7-C8 66°; C6-C7-C8-C9 80°; C10-C11-N12-H25 27° | 0.35

## CC(=O)[C@@H](Cl)CCc1ccc([N+](=O)[O-])cc1

- 1: C1-C2-C4-Cl5 61°; C2-C4-C6-C7 177°; C4-C6-C7-C8 -57°; C6-C7-C8-C9 106°; C10-C11-N12-O13 -179° | 0.00
- 2: C1-C2-C4-Cl5 -35°; C2-C4-C6-C7 66°; C4-C6-C7-C8 65°; C6-C7-C8-C9 77°; C10-C11-N12-O13 179° | 0.17
- 3: C1-C2-C4-Cl5 -26°; C2-C4-C6-C7 175°; C4-C6-C7-C8 -59°; C6-C7-C8-C9 -77°; C10-C11-N12-O13 0° | 0.20
- 4: C1-C2-C4-Cl5 76°; C2-C4-C6-C7 63°; C4-C6-C7-C8 52°; C6-C7-C8-C9 71°; C10-C11-N12-O13 0° | 0.32
- 5: C1-C2-C4-Cl5 13°; C2-C4-C6-C7 -78°; C4-C6-C7-C8 58°; C6-C7-C8-C9 69°; C10-C11-N12-O13 1° | 0.68

## CC(=O)[C@@H](Cl)CCc1ccccc1

- 1: C1-C2-C4-Cl5 63°; C2-C4-C6-C7 176°; C4-C6-C7-C8 -57°; C6-C7-C8-C9 -71° | 0.00
- 2: C1-C2-C4-Cl5 77°; C2-C4-C6-C7 63°; C4-C6-C7-C8 50°; C6-C7-C8-C9 71° | 0.04
- 3: C1-C2-C4-Cl5 -33°; C2-C4-C6-C7 173°; C4-C6-C7-C8 -60°; C6-C7-C8-C9 102° | 0.15
- 4: C1-C2-C4-Cl5 -60°; C2-C4-C6-C7 59°; C4-C6-C7-C8 -80°; C6-C7-C8-C9 110° | 1.10

## CC(=O)C[C@@H](Cl)CCC(C)C

- 1: C1-C2-C4-C5 172°; C2-C4-C5-Cl6 166°; C4-C5-C7-C8 173°; C5-C7-C8-C9 177°; C7-C8-C9-C10 62° | 0.00
- 2: C1-C2-C4-C5 172°; C2-C4-C5-Cl6 167°; C4-C5-C7-C8 174°; C5-C7-C8-C9 -173°; C7-C8-C9-C10 175° | 0.01
- 3: C1-C2-C4-C5 168°; C2-C4-C5-Cl6 173°; C4-C5-C7-C8 -52°; C5-C7-C8-C9 -171°; C7-C8-C9-C10 175° | 0.47
- 4: C1-C2-C4-C5 -122°; C2-C4-C5-Cl6 66°; C4-C5-C7-C8 63°; C5-C7-C8-C9 54°; C7-C8-C9-C10 57° | 0.60
- 5: C1-C2-C4-C5 172°; C2-C4-C5-Cl6 167°; C4-C5-C7-C8 173°; C5-C7-C8-C9 -177°; C7-C8-C9-C10 63° | 0.74